## Computed enthalpies of homolysis of CCOC1(C(C)C)CCCC1C(=O)n1ccc(Cl)c1 (isolated molecules, 298.15 K, from a machine-learned potential, ±3 kJ/mol)

bond,radicals formed,enthalpy of homolysis (kJ/mol)
C-C,CCO[C]1CCCC1C(=O)n1ccc(Cl)c1 + C[CH]C,329.8
C-O,CC[O] + CC(C)[C]1CCCC1C(=O)n1ccc(Cl)c1,343.3
C-O,[CH2]C + CC(C)C1([O])CCCC1C(=O)n1ccc(Cl)c1,346.3
C-N,CCOC1(C(C)C)CCCC1[C]=O + ClC1=C[N]C=C1,349.2
C-C,C[CH]C1(OCC)CCCC1C(=O)n1ccc(Cl)c1 + [CH3],356.9
C-C,CCOC1(C(C)C)[CH]CCC1 + O=[C]n1ccc(Cl)c1,362.9
C-C,[CH3] + [CH2]OC1(C(C)C)CCCC1C(=O)n1ccc(Cl)c1,368.3
C-H,CCOC1([C](C)C)CCCC1C(=O)n1ccc(Cl)c1 + [H],392.2
C-H,CCOC1(C(C)C)CCC[C]1C(=O)n1ccc(Cl)c1 + [H],395.6
C-H,C[CH]OC1(C(C)C)CCCC1C(=O)n1ccc(Cl)c1 + [H],397.6
C-H,CCOC1(C(C)C)[CH]CCC1C(=O)n1ccc(Cl)c1 + [H],402.0
C-H,CCOC1(C(C)C)C[CH]CC1C(=O)n1ccc(Cl)c1 + [H],403.7
C-H,CCOC1(C(C)C)CC[CH]C1C(=O)n1ccc(Cl)c1 + [H],407.5
C-H,[CH2]C(C)C1(OCC)CCCC1C(=O)n1ccc(Cl)c1 + [H],423.0
C-Cl,CCOC1(C(C)C)CCCC1C(=O)n1c[c]cc1 + [Cl],423.8
C-H,[CH2]COC1(C(C)C)CCCC1C(=O)n1ccc(Cl)c1 + [H],430.6
C-H,CCOC1(C(C)C)CCCC1C(=O)n1[c]cc(Cl)c1 + [H],498.9
C-H,CCOC1(C(C)C)CCCC1C(=O)n1c[c]c(Cl)c1 + [H],504.6
C-H,CCOC1(C(C)C)CCCC1C(=O)n1[c]c(Cl)cc1 + [H],504.9